Bonds broken and formed, calculated (isolated molecules, 298.15 K, bond dissociation enthalpies in kJ/mol, from a machine-learned potential, ±2 kJ/mol)

CN(Cc1ccccc1)[N+](=O)[O-] + hydrogen fluoride, F -> fluoromethane, CF + O=[N+]([O-])NCc1ccccc1: ΔH 43.4 kJ/mol
  broken: C-N in CN(Cc1ccccc1)[N+](=O)[O-] 356.1, F-H in hydrogen fluoride, F 570.3
  formed: C-F in fluoromethane, CF 461.5, N-H in O=[N+]([O-])NCc1ccccc1 421.5